**Calculated geometry (gas phase, Å, at the energy minimum)**

**CCc1cccc(S(=O)(=O)NCC(=O)OC)c1, C11H15NO4S**

32
CCc1cccc(S(=O)(=O)NCC(=O)OC)c1 C11H15NO4S
H 3.737 -1.256 -0.378
C -1.246 1.203 -2.662
H 2.977 1.092 -0.644
H -1.620 0.384 -3.270
N -2.530 -0.521 1.588
S -1.373 -0.089 2.675
H -3.913 0.324 0.276
O -1.817 1.122 3.282
C 2.109 -2.033 -1.564
H -2.744 1.450 0.939
H -0.206 1.018 -2.405
O -1.474 -0.793 -0.971
H 2.119 -1.214 -2.284
H -2.334 -1.443 1.217
H 2.674 -2.863 -1.985
H 0.625 -1.755 1.521
C 1.903 -0.463 0.370
O -2.025 1.329 -1.462
C 2.706 -1.582 -0.231
H 1.073 -2.344 -1.435
H -0.318 2.411 1.770
H 2.732 -2.422 0.464
C 0.051 0.301 1.709
H -1.354 2.149 -3.178
O -1.108 -1.269 3.427
C 2.152 0.867 0.020
C -2.031 0.239 -0.696
H 1.587 2.925 0.246
C 0.844 -0.736 1.228
C 0.301 1.624 1.365
C -2.865 0.440 0.554
C 1.368 1.902 0.516

Rotational constants (GHz): 0.528, 0.399, 0.308

**C[Si](C)(C)[C@H](C#N)CC(=O)O, C7H13NO2Si**

24
C[Si](C)(C)[C@H](C#N)CC(=O)O C7H13NO2Si
C -1.510 -0.741 -1.017
Si 0.268 -0.827 -0.469
H 0.840 1.573 -0.704
H 2.438 -1.266 -1.561
H -0.442 0.773 1.954
C 1.395 -1.275 -1.879
H 1.168 -2.274 -2.253
H 1.476 -2.021 1.333
H 0.372 2.306 1.761
C -0.126 1.504 1.210
O -2.348 2.254 1.459
H -3.067 2.698 0.991
H -1.657 0.014 -1.790
C 0.811 0.901 0.156
C 0.455 -2.022 0.949
O -1.423 2.491 -0.568
H -1.813 -1.709 -1.420
H 0.221 -3.036 0.620
C 2.165 0.778 0.677
H -0.218 -1.782 1.773
H 1.287 -0.575 -2.708
N 3.232 0.623 1.099
H -2.182 -0.510 -0.189
C -1.342 2.123 0.574

Rotational constants (GHz): 1.196, 0.705, 0.564

**Br/C=C\C=C\C1CC1, C7H9Br**

17
Br/C=C\C=C\C1CC1 C7H9Br
H -1.128 -2.795 -1.085
C -0.048 -2.357 0.807
C 0.068 0.907 -0.196
H 1.428 4.092 -0.453
C 0.478 2.265 0.091
Br 1.723 2.606 -2.452
H 0.213 2.669 1.062
C -0.462 -2.091 -0.611
H -0.863 0.598 1.648
H 0.949 -2.058 1.094
H 0.324 0.506 -1.168
C 1.153 3.085 -0.720
H -2.048 -1.452 0.772
C -0.607 0.158 0.689
H -0.428 -3.239 1.300
H 0.273 -1.652 -1.268
C -1.024 -1.244 0.491

Rotational constants (GHz): 3.363, 0.495, 0.445

**CN(c1cccnc1)[C@H](N)[C@@]1(O)CC[C@@H](C(F)(F)C(C)(C)C)C1, C17H27F2N3O**

50
CN(c1cccnc1)[C@H](N)[C@@]1(O)CC[C@@H](C(F)(F)C(C)(C)C)C1 C17H27F2N3O
H -3.303 1.257 1.028
H -2.880 -0.076 -0.797
H 0.074 -0.870 3.117
N -2.351 5.697 -1.526
C 0.446 -0.690 -0.041
C -1.321 -0.404 1.525
H -0.934 6.949 -2.329
H -1.825 0.251 2.234
H 3.762 -2.931 1.609
C -1.238 1.139 -0.586
H 2.090 -1.953 -1.578
H -2.473 0.736 -2.157
C -2.588 4.516 -0.948
H 2.886 -3.458 -2.012
H -0.110 -1.300 -0.750
H -0.235 2.059 1.407
C -1.096 5.990 -1.856
H 0.537 3.246 -0.747
F -0.010 -3.557 0.439
C 3.594 -2.721 0.554
H -0.750 -2.280 2.479
H -3.622 4.323 -0.702
H 1.766 -1.087 1.621
H 3.298 -5.226 -0.499
C 2.319 -3.395 0.051
C -0.278 3.912 -0.995
N -2.103 0.268 -1.342
F 1.317 -3.557 2.172
C 2.083 -3.027 -1.414
C 0.859 -1.507 1.192
H 3.562 -1.641 0.414
H 1.573 -5.424 -0.184
C 1.133 -2.978 0.936
H 0.975 5.415 -1.872
C 2.477 -4.915 0.146
C -0.032 5.128 -1.607
C -3.237 2.177 0.454
H -3.973 2.131 -0.356
O 0.344 1.316 1.195
H -2.073 -1.001 1.004
H -0.478 1.500 -1.276
H 2.700 -5.231 1.162
C -1.595 3.571 -0.658
H -3.503 3.001 1.113
H 1.138 -3.430 -1.776
H 1.289 -0.227 -0.552
C -0.484 0.379 0.513
C -0.305 -1.327 2.207
N -1.873 2.354 -0.011
H 4.447 -3.103 -0.007

Rotational constants (GHz): 0.643, 0.112, 0.106